A distorted molecule, calculated positions (pm) and forces (nN, ±0.014). Atoms in the order of the SMILES, hydrogens last

# CP(C)CBr

Energy above the relaxed shape: 703 zJ

atom x y z Fx Fy Fz
C1 15.5 112.4 -117.3 -9.894 -7.988 -7.367
P2 -18.1 -79.6 -73.8 -0.247 5.611 5.073
C3 -148.5 -43.9 73.2 -0.733 10.039 -13.494
C4 131.8 -74.4 43.6 2.179 -11.973 -8.796
Br5 155.5 45.4 162.4 1.381 7.862 6.748
H6 98.2 87.4 -175.0 2.511 1.700 -2.035
H7 -98.5 129.8 -190.2 6.022 -0.380 2.630
H8 7.6 182.5 -47.7 0.661 4.123 5.009
H9 -160.6 -123.2 119.0 -2.999 -12.914 6.388
H10 -115.9 23.0 145.3 1.105 3.081 1.123
H11 -245.2 -6.6 9.4 3.466 -1.486 3.254
H12 122.6 -175.5 104.6 1.059 2.507 -2.707
H13 233.4 -80.0 -39.9 -4.513 -0.182 4.174